Isomers of C6H9NO4 (computed, isolated molecules, 298.15 K, ±0.9 kJ/mol)

isomer	ΔH relative to the lowest isomer listed (kJ/mol)
O=C(C[C@H]1CO1)O/N=C/CO	0
O=C(C[C@H]1CO1)O/N=C\CO	3